# Electron affinities of radicals, computed (isolated molecules, 298.15 K, machine-learned potential, ±2 kJ/mol)

| radical | anion | electron affinity (kJ/mol) |
| --- | --- | --- |
| [CH2]C(=O)CC(CCCN)Cc1ccccc1 | [CH2-]C(=O)CC(CCCN)Cc1ccccc1 | 218.3 |
| CC(=O)[CH]C(CCCN)Cc1ccccc1 | CC(=O)[CH-]C(CCCN)Cc1ccccc1 | 197.2 |
| CC(=O)CC(CCC[NH])Cc1ccccc1 | CC(=O)CC(CCC[NH-])Cc1ccccc1 | 115.2 |
| [C]#Cc1ccc2ccc(C3CC3)nc2c1 | [C-]#Cc1ccc2ccc(C3CC3)nc2c1 | 321.2 |
| [CH2]S(=O)(=O)CC(=O)C=CCBr | [CH2-]S(=O)(=O)CC(=O)C=CCBr | 259.3 |
| CS(=O)(=O)[CH]C(=O)C=CCBr | CS(=O)(=O)[CH-]C(=O)C=CCBr | 334.8 |
| C=CN([N]C(C)=O)C(=O)O | C=CN([N-]C(C)=O)C(=O)O | 321.2 |
| [CH2]C(=O)NN(C=C)C(=O)O | C=CN(NC([CH2-])=O)C(=O)O | 244.9 |
| C=CN(NC(C)=O)C([O])=O | C=CN(NC(C)=O)C(=O)[O-] | 410.4 |
| Cn1cnc2c(CC#CC3CCC3)cc(C[N+](=O)[O-])c(B([O])O)c21 | Cn1cnc2c(CC#CC3CCC3)cc(C[N+](=O)[O-])c(B([O-])O)c21 | 372.2 |